Calculated enthalpies of isomers (isolated molecules, 298.15 K, machine-learned potential, ±1 kJ/mol)

C5H7F3O3S:

{"isomer": "C[S@@](=O)/C=C(\\O)COC(F)(F)F", "delta_h_relative_to_the_lowest_isomer_listed_kj_per_mol": 0.0}
{"isomer": "C[S@@](=O)/C=C(/O)COC(F)(F)F", "delta_h_relative_to_the_lowest_isomer_listed_kj_per_mol": 34.5}

C12H18N4OS:

{"isomer": "C#Cn1cnc([C@@H](S[C@@H]2CNCOC2)C(C)C)n1", "delta_h_relative_to_the_lowest_isomer_listed_kj_per_mol": 0.0}
{"isomer": "C#Cn1cnc([C@@H](S[C@H]2CNCOC2)C(C)C)n1", "delta_h_relative_to_the_lowest_isomer_listed_kj_per_mol": 2.9}